Electron affinities of radicals (computed, gas phase, 298.15 K, from a machine-learned potential, ±0.02 eV)

radical: anion | electron affinity (eV)
O=[N+]([O-])c1cccc([N]CS)c1: O=[N+]([O-])c1cccc([N-]CS)c1 | 2.604
O=[N+]([O-])c1cccc(NC[S])c1: O=[N+]([O-])c1cccc(NC[S-])c1 | 2.794
[O]CCNc1cccc(C2CC2)c1: [O-]CCNc1cccc(C2CC2)c1 | 2.456
OCC[N]c1cccc(C2CC2)c1: OCC[N-]c1cccc(C2CC2)c1 | 1.973
[O]CCNc1cccc(CO)c1: [O-]CCNc1cccc(CO)c1 | 2.559
OCC[N]c1cccc(CO)c1: OCC[N-]c1cccc(CO)c1 | 2.153
[O]Cc1cccc(NCCO)c1: [O-]Cc1cccc(NCCO)c1 | 2.162
[O]CCNc1cccc(F)c1: [O-]CCNc1cccc(F)c1 | 2.597
OCC[N]c1cccc(F)c1: OCC[N-]c1cccc(F)c1 | 2.214